Deprotonation enthalpies (calculated, gas phase, 298.15 K, from a machine-learned potential, ±0.5 kcal/mol)

**O=C1CCCN1Br**

ion formed,atom,deprotonation enthalpy (kcal/mol)
O=C1[CH-]CCN1Br,C,363.3

**C#CCCC(O)(C#N)OC(C)=O**

ion formed,atom,deprotonation enthalpy (kcal/mol)
C#CCCC(O)(C#N)OC([CH2-])=O,C,348.3
[C-]#CCCC(O)(C#N)OC(C)=O,C,374.7

**CC(=O)C(CCC(=O)O)CS(C)(=O)=O**

ion formed,atom,deprotonation enthalpy (kcal/mol)
CC(=O)C(CCC(=O)[O-])CS(C)(=O)=O,O,329.7
[CH2-]C(=O)C(CCC(=O)O)CS(C)(=O)=O,C,338.7
CC(=O)[C-](CCC(=O)O)CS(C)(=O)=O,C,342.2
CC(=O)C(C[CH-]C(=O)O)CS(C)(=O)=O,C,351.9
CC(=O)C([CH-]S(C)(=O)=O)CCC(=O)O,C,356.0
[CH2-]S(=O)(=O)CC(CCC(=O)O)C(C)=O,C,359.6

**CC(=O)OCC(=N)OCc1ccc([N+](=O)[O-])cc1**

ion formed,atom,deprotonation enthalpy (kcal/mol)
[CH2-]C(=O)OCC(=N)OCc1ccc([N+](=O)[O-])cc1,C,354.8

**C#Cc1cnns1**

ion formed,atom,deprotonation enthalpy (kcal/mol)
[C-]#Cc1cnns1,C,355.9

**C#Cc1ncccc1C(=O)O**

ion formed,atom,deprotonation enthalpy (kcal/mol)
C#Cc1ncccc1C(=O)[O-],O,334.5
[C-]#Cc1ncccc1C(=O)O,C,347.9